# Calculated proton affinities (gas phase, 298.15 K, ±2 kJ/mol)

## CN(C)CC(C=O)CCCl

ion formed: atom; proton affinity (kJ/mol)
C[NH+](C)CC(C=O)CCCl: N; 976

## CN(C)CC(CCS(C)(=O)=O)N(C)C

CN(C)CC(CCS(C)(=O)=O)[NH+](C)C: N; 1014
CN(C)C(CCS(C)(=O)=O)C[NH+](C)C: N; 1003

## CN(C)CC(O)CC[N+](=O)[O-]

C[NH+](C)CC(O)CC[N+](=O)[O-]: N; 961